# Computed conformers of CS(=O)(=O)CCc1cccc(Cl)c1 (gas phase, atoms numbered as in the SMILES, hydrogens last, ±0.004 eV)

conformer  shape                                                  energy above the lowest (eV)
1          C1-S2-C5-C6 83°; S2-C5-C6-C7 -67°; C5-C6-C7-C8 109°    0.000
2          C1-S2-C5-C6 -179°; S2-C5-C6-C7 -179°; C5-C6-C7-C8 90°  0.033
3          C1-S2-C5-C6 -69°; S2-C5-C6-C7 -176°; C5-C6-C7-C8 87°   0.053
4          C1-S2-C5-C6 69°; S2-C5-C6-C7 178°; C5-C6-C7-C8 90°     0.061
5          C1-S2-C5-C6 -173°; S2-C5-C6-C7 -81°; C5-C6-C7-C8 100°  0.099